Geometry (computed, isolated molecules, Å, at the energy minimum)

23
C5H7N5O4S2
H 2.923 -0.274 0.629
H -2.583 -1.327 -0.520
C 0.803 -1.138 -1.270
N 1.663 2.884 2.277
S -1.020 0.867 -1.097
O -0.999 0.936 -2.516
O -2.169 1.194 -0.331
N 0.684 2.302 2.771
C -1.587 -1.726 -0.390
N 1.687 2.855 0.910
H 0.761 -1.603 -2.246
C -0.458 -0.727 -0.602
N 1.984 -0.968 -0.814
O 1.985 -0.348 0.435
H 0.861 2.129 -1.387
H -0.085 -1.851 1.238
H -1.704 -4.004 0.112
C 0.606 2.186 0.613
S -1.325 -3.377 -1.007
N 0.207 1.898 -0.654
O -0.100 1.795 1.646
C -0.815 -1.202 0.778
H -1.320 -0.502 1.425
SMILES: O=S(=O)(Nc1nnno1)[C@@]1(/C=N\O)C[C@@H]1S

23
C5H7N5O4S2
N -3.920 -1.216 -0.647
O 2.345 -0.387 -2.056
O 0.433 2.433 0.687
C 0.648 -1.149 -0.861
O -0.121 1.613 -1.598
H -1.601 1.003 1.369
N -3.259 -0.577 0.369
H 1.030 -1.570 1.708
N -1.576 1.079 0.354
H 2.745 -0.630 -2.894
S -0.034 1.422 -0.199
H 2.975 -0.575 0.507
N 1.349 -1.340 -1.912
S 0.266 0.251 3.023
N -3.518 -0.885 -1.776
H 0.727 1.491 2.826
O -2.474 0.101 -1.573
C 2.186 0.082 0.840
C 1.036 -0.494 1.592
H -0.147 -1.870 -0.715
H 2.478 1.093 1.080
C -2.419 0.196 -0.263
C 0.853 -0.070 0.141
SMILES: O=S(=O)(Nc1nnno1)[C@@]1(/C=N\O)C[C@H]1S

40
C11H16ClN5O3S4
H 0.599 0.635 -1.788
C -0.618 -0.097 0.597
H -3.254 0.156 2.709
C 4.665 -1.384 0.959
C 3.211 0.825 0.795
H 5.437 -1.732 1.640
O -2.273 2.480 -0.259
H 1.480 0.997 2.093
N 2.159 -1.914 0.504
H -2.331 -1.351 2.542
C -3.573 0.535 -3.200
O -1.036 1.631 -2.246
Cl 1.601 -1.611 3.086
C -2.527 -0.377 2.101
H 3.576 1.799 1.108
S 3.618 -2.815 0.512
C 3.699 -0.398 1.616
H -0.569 0.237 2.741
H -4.285 1.294 -1.467
N -3.485 -0.657 -5.260
S -2.362 0.224 -4.359
H 0.423 1.729 0.080
H 2.016 -1.457 -0.390
H -1.543 -0.801 -1.263
S -2.040 1.470 -1.231
N -4.723 -0.001 -3.523
C 1.753 0.481 1.174
C -1.760 -0.123 -0.437
N -3.458 1.294 -2.052
H -1.451 1.473 1.821
H 3.993 -0.126 2.626
O 1.101 0.179 -1.103
C -1.238 0.407 1.899
C 2.245 -0.934 1.552
H 3.386 0.690 -0.271
S -3.244 -0.651 0.442
H 5.132 -0.952 0.076
C 0.641 0.657 0.155
H -0.337 -1.148 0.725
N -4.629 -0.663 -4.702
SMILES: O=S(=O)(Nc1nnns1)[C@@H]1SCC[C@@H]1[C@H](O)[C@@H]1C[C@@H]2CSN[C@@]21Cl

40
C11H16ClN5O3S4
H 0.569 -0.795 -1.667
H -1.134 1.641 -3.864
N -2.590 3.636 -1.208
O 1.497 3.616 -0.303
H -1.784 1.131 -1.614
C -0.482 0.961 -3.321
H -1.426 2.133 0.422
N -2.936 4.644 -2.047
H 2.674 -4.058 2.137
S 1.243 -3.594 4.016
C 1.455 -2.313 0.474
H -0.032 -3.887 0.931
S -0.602 5.154 -1.463
O -1.388 0.236 0.785
C 0.610 -1.144 1.057
C -1.349 3.771 -0.806
N -2.028 5.508 -2.285
H 2.001 0.819 -0.851
H -0.143 0.176 -3.994
Cl -1.569 -2.217 2.631
H 1.166 -0.290 1.428
H -1.784 -0.224 1.534
C -0.003 -0.022 -1.144
C 1.615 -4.191 2.349
H 1.321 -2.512 -0.587
S 0.773 2.473 0.149
H 2.514 -2.207 0.693
C -0.509 -0.676 0.140
N -0.816 2.885 0.104
H -1.758 -0.475 -2.325
O 1.024 1.917 1.435
C -1.139 0.389 -2.079
C 0.209 -2.114 2.199
C 0.991 1.165 -1.082
S 0.966 1.905 -2.740
N 1.055 -2.002 3.335
H 0.759 -1.319 4.020
H -1.086 -1.552 -0.184
H 1.362 -5.247 2.301
C 0.754 -3.322 1.423
SMILES: O=S(=O)(Nc1nnns1)[C@@H]1SCC[C@@H]1[C@H](O)[C@@H]1C[C@H]2CSN[C@]21Cl

18
C5H4N4O2S3
H -2.533 -0.830 -0.779
S 0.268 -0.875 -3.046
C -0.337 -1.065 -0.595
C -1.385 -0.740 -2.614
N 1.396 3.344 1.273
H -1.267 0.676 1.815
H -2.131 -0.587 -3.375
O -1.328 -1.884 1.641
C 0.748 -1.093 -1.429
O 1.152 -1.612 1.417
S -0.185 -1.215 1.130
C -1.574 -0.862 -1.270
C 0.627 1.301 1.480
S 2.292 1.056 1.212
N -0.321 0.332 1.711
N 0.304 2.571 1.487
H 1.778 -1.246 -1.156
N 2.496 2.728 1.098
SMILES: O=S(=O)(Nc1nnns1)c1ccsc1

34
C10H16N4O3S
H -0.686 2.192 -1.044
H -0.830 -0.099 -3.613
C -1.549 1.834 -0.476
C -2.346 0.827 -1.290
H -0.549 1.912 1.441
H -1.549 -1.618 0.252
H -0.080 -3.070 -0.866
C 2.458 0.827 2.496
H 0.894 0.629 3.770
H -2.161 2.707 -0.249
N 3.326 1.326 3.444
O -0.791 -0.949 2.903
H -3.250 0.570 -0.732
H -1.944 0.840 1.391
H 0.245 0.492 -2.349
H 0.764 0.342 0.064
C -0.830 -1.076 -0.366
S 0.338 -0.753 2.054
C -0.171 0.001 0.519
C -1.553 -0.440 -1.577
N 3.000 0.760 1.316
H 1.271 -1.657 -2.905
O 4.270 1.219 1.528
C -0.443 -0.314 -2.617
C -1.081 1.190 0.821
O 1.258 -1.809 1.804
N 1.164 0.502 2.806
H 1.181 -1.912 -0.554
H -0.307 -2.402 -3.101
C 0.206 -2.031 -1.018
H -2.246 -1.202 -1.950
H -2.674 1.268 -2.234
C 0.253 -1.669 -2.519
N 4.410 1.562 2.852
SMILES: O=S(=O)(Nc1nnon1)[C@@H]1CCC[C@H]2CCC[C@H]21